## Reaction thermochemistry, calculated (gas phase, 298.15 K, machine-learned potential, ±3 kJ/mol)

| reaction | type | ΔH (kJ/mol) |
| --- | --- | --- |
| O=[N+]([O-])c1n[nH]c(B(O)O)n1 + water, O → OB(O)c1ncn[nH]1 + nitric acid, O[N+](=O)[O-] | reverse of the nitration of the aromatic ring with nitric acid | 65.8 |
| OB(O)c1nc(Cl)n[nH]1 + hydrogen chloride, Cl → OB(O)c1ncn[nH]1 + chlorine, ClCl | reverse of the chlorination of the aromatic ring | 111.2 |